Computed conformers (isolated molecules, atoms numbered as in the SMILES, hydrogens last, machine-learned potential, ±0.4 kJ/mol)

**CC[C@@]12CCOC[C@@]13CC[C@H]3N(C(F)(F)F)C2**

conformer: shape | ΔE (kJ/mol)
1: C1-C2-C3-C4 66°; C11-N12-C13-F14 -163°; C2 on C3 axial; C17 on C3 equatorial; C9 on C8 equatorial; C11 on C8 axial | 0.0
2: C1-C2-C3-C4 -173°; C11-N12-C13-F14 -41°; C2 on C3 axial; C17 on C3 equatorial; C9 on C8 equatorial; C11 on C8 axial | 9.2
3: C1-C2-C3-C4 -60°; C11-N12-C13-F14 77°; C2 on C3 axial; C17 on C3 equatorial; C9 on C8 equatorial; C11 on C8 axial | 9.5
4: C1-C2-C3-C4 56°; C11-N12-C13-F14 -52° | 19.9

**CC[C@@]12CCOC[C@]13CC[C@@H]3N(C(F)(F)F)C2**

1: C1-C2-C3-C4 57°; C11-N12-C13-F14 74°; C2 on C3 axial; C17 on C3 equatorial; C9 on C8 axial; C11 on C8 equatorial | 0.0
2: C1-C2-C3-C4 75°; C11-N12-C13-F14 161° | 11.5
3: C1-C2-C3-C4 -176°; C11-N12-C13-F14 160° | 15.9
4: C1-C2-C3-C4 -22°; C11-N12-C13-F14 40°; C2 on C3 axial; C17 on C3 equatorial; C9 on C8 axial; C11 on C8 equatorial | 19.4
5: C1-C2-C3-C4 -24°; C11-N12-C13-F14 -169°; C2 on C3 axial; C17 on C3 equatorial; C9 on C8 axial; C11 on C8 equatorial | 24.6